# Calculated isomers (gas phase, 298.15 K, ±0.01 eV)

## C14H17ClO

isomer,ΔH relative to the lowest isomer listed (eV)
COC[C@@H]1CCC=C[C@H]1c1ccc(Cl)cc1,0.000
COC[C@@H]1CCC=C[C@@H]1c1ccc(Cl)cc1,0.016

## C10H12ClN

isomer,ΔH relative to the lowest isomer listed (eV)
ClC[C@@H]1N[C@H]1Cc1ccccc1,0.000
ClC[C@@H]1N[C@@H]1Cc1ccccc1,0.048